Bond strengths, computed (isolated molecules, 298.15 K, some bonds left out, from a machine-learned potential, ±0.02 eV)

NC(=O)Cc1ccc(N)cc1:

| bond | radicals formed | bond dissociation enthalpy (eV) |
| --- | --- | --- |
| C-H | NC(=O)Cc1c[c]c(N)cc1 + [H] (hydrogen atom) | 4.911 |
| N-H | [NH]C(=O)Cc1ccc(N)cc1 + [H] (hydrogen atom) | 4.895 |
| C-H | NC(=O)Cc1[c]cc(N)cc1 + [H] (hydrogen atom) | 4.885 |
| C-N | NC(=O)Cc1cc[c]cc1 + [NH2] (amino radical) | 4.536 |
| C-C | [CH2]C(N)=O + Nc1cc[c]cc1 | 4.390 |
| C-N | [NH2] (amino radical) + Nc1ccc(C[C]=O)cc1 | 4.328 |
| N-H | [NH]c1ccc(CC(N)=O)cc1 + [H] (hydrogen atom) | 3.953 |
| C-H | NC(=O)[CH]c1ccc(N)cc1 + [H] (hydrogen atom) | 3.657 |
| C-C | N[C]=O + [CH2]c1ccc(N)cc1 | 3.261 |

NC(=O)Cc1cccs1:

| bond | radicals formed | bond dissociation enthalpy (eV) |
| --- | --- | --- |
| C-H | NC(=O)Cc1cc[c]s1 + [H] (hydrogen atom) | 5.107 |
| C-H | NC(=O)Cc1c[c]cs1 + [H] (hydrogen atom) | 5.011 |
| C-H | NC(=O)Cc1[c]ccs1 + [H] (hydrogen atom) | 5.008 |
| N-H | [NH]C(=O)Cc1cccs1 + [H] (hydrogen atom) | 4.913 |
| C-C | [CH2]C(N)=O + [c]1cccs1 | 4.551 |
| C-N | [NH2] (amino radical) + O=[C]Cc1cccs1 | 4.346 |
| C-H | NC(=O)[CH]c1cccs1 + [H] (hydrogen atom) | 3.694 |
| C-C | N[C]=O + [CH2]c1cccs1 | 3.159 |

NC(=O)Cc1ccncc1:

| bond | radicals formed | bond dissociation enthalpy (eV) |
| --- | --- | --- |
| C-H | NC(=O)Cc1[c]cncc1 + [H] (hydrogen atom) | 4.882 |
| N-H | [NH]C(=O)Cc1ccncc1 + [H] (hydrogen atom) | 4.860 |
| C-H | NC(=O)Cc1c[c]ncc1 + [H] (hydrogen atom) | 4.645 |
| C-N | [NH2] (amino radical) + O=[C]Cc1ccncc1 | 4.286 |
| C-C | [CH2]C(N)=O + [c]1ccncc1 | 4.267 |
| C-H | NC(=O)[CH]c1ccncc1 + [H] (hydrogen atom) | 3.747 |
| C-C | N[C]=O + [CH2]c1ccncc1 | 3.254 |

C#CCC(=O)N(C)C:

| bond | radicals formed | bond dissociation enthalpy (eV) |
| --- | --- | --- |
| C-H | [C]#CCC(=O)N(C)C + [H] (hydrogen atom) | 5.789 |
| C-C | [C]#C + [CH2]C(=O)N(C)C | 5.238 |
| C-H | C#CCC(=O)N([CH2])C + [H] (hydrogen atom) | 4.062 |
| C-N | C#CC[C]=O + C[N]C | 3.970 |
| C-N | C#CCC(=O)[N]C + [CH3] (methyl radical) | 3.850 |
| C-H | C#C[CH]C(=O)N(C)C + [H] (hydrogen atom) | 3.802 |
| C-C | C#C[CH2] + CN(C)[C]=O | 3.153 |

C#CCC(=O)N(C)CC:

| bond | radicals formed | bond dissociation enthalpy (eV) |
| --- | --- | --- |
| C-H | [C]#CCC(=O)N(C)CC + [H] (hydrogen atom) | 5.787 |
| C-C | [C]#C + [CH2]C(=O)N(C)CC | 5.236 |
| C-H | C#CCC(=O)N(C)C[CH2] + [H] (hydrogen atom) | 4.435 |
| C-H | C#CCC(=O)N(C)[CH]C + [H] (hydrogen atom) | 4.043 |
| C-H | C#CCC(=O)N([CH2])CC + [H] (hydrogen atom) | 3.999 |
| C-N | C#CC[C]=O + CC[N]C | 3.970 |
| C-N | C#CCC(=O)[N]C + [CH2]C (ethyl radical) | 3.888 |
| C-N | C#CCC(=O)[N]CC + [CH3] (methyl radical) | 3.846 |
| C-H | C#C[CH]C(=O)N(C)CC + [H] (hydrogen atom) | 3.816 |
| C-C | C#CCC(=O)N([CH2])C + [CH3] (methyl radical) | 3.620 |
| C-C | C#C[CH2] + CCN(C)[C]=O | 3.167 |

C#CCC(=O)N(C)CC#C:

| bond | radicals formed | bond dissociation enthalpy (eV) |
| --- | --- | --- |
| C-H | [C]#CCC(=O)N(C)CC#C + [H] (hydrogen atom) | 5.790 |
| C-H | [C]#CCN(C)C(=O)CC#C + [H] (hydrogen atom) | 5.782 |
| C-C | [C]#C + C#CCN(C)C([CH2])=O | 5.234 |
| C-C | C#CCC(=O)N([CH2])C + [C]#C | 5.050 |
| C-H | C#CCC(=O)N([CH2])CC#C + [H] (hydrogen atom) | 4.077 |
| C-N | C#CC[C]=O + C#CC[N]C | 4.010 |
| C-N | C#CC[N]C(=O)CC#C + [CH3] (methyl radical) | 3.930 |
| C-H | C#C[CH]C(=O)N(C)CC#C + [H] (hydrogen atom) | 3.828 |
| C-H | C#C[CH]N(C)C(=O)CC#C + [H] (hydrogen atom) | 3.556 |
| C-N | C#CCC(=O)[N]C + C#C[CH2] | 3.334 |
| C-C | C#C[CH2] + C#CCN(C)[C]=O | 3.182 |

C#CCC(=O)N(C)CC(=O)O:

| bond | radicals formed | bond dissociation enthalpy (eV) |
| --- | --- | --- |
| C-H | [C]#CCC(=O)N(C)CC(=O)O + [H] (hydrogen atom) | 5.781 |
| C-C | [C]#C + [CH2]C(=O)N(C)CC(=O)O | 5.201 |
| C-O | C#CCC(=O)N(C)C[C]=O + [OH] (hydroxyl radical) | 4.732 |
| C-H | C#CCC(=O)N([CH2])CC(=O)O + [H] (hydrogen atom) | 4.073 |
| C-N | C#CC[C]=O + C[N]CC(=O)O | 3.967 |
| C-N | C#CCC(=O)[N]CC(=O)O + [CH3] (methyl radical) | 3.959 |
| C-H | C#C[CH]C(=O)N(C)CC(=O)O + [H] (hydrogen atom) | 3.779 |
| C-H | C#CCC(=O)N(C)[CH]C(=O)O + [H] (hydrogen atom) | 3.769 |
| C-C | C#CCC(=O)N([CH2])C + O=[C]O | 3.702 |
| C-N | C#CCC(=O)[N]C + [CH2]C(=O)O | 3.701 |
| C-C | C#C[CH2] + CN([C]=O)CC(=O)O | 3.216 |

C#CCC(=O)N(C)CC(C)(C)C:

| bond | radicals formed | bond dissociation enthalpy (eV) |
| --- | --- | --- |
| C-H | [C]#CCC(=O)N(C)CC(C)(C)C + [H] (hydrogen atom) | 5.788 |
| C-C | [C]#C + [CH2]C(=O)N(C)CC(C)(C)C | 5.226 |
| C-H | C#CCC(=O)N(C)CC([CH2])(C)C + [H] (hydrogen atom) | 4.454 |
| C-H | C#CCC(=O)N(C)[CH]C(C)(C)C + [H] (hydrogen atom) | 4.194 |
| C-H | C#CCC(=O)N([CH2])CC(C)(C)C + [H] (hydrogen atom) | 3.994 |
| C-N | C#CC[C]=O + C[N]CC(C)(C)C | 3.934 |
| C-N | C#CCC(=O)[N]C + [CH2]C(C)(C)C | 3.926 |
| C-H | C#C[CH]C(=O)N(C)CC(C)(C)C + [H] (hydrogen atom) | 3.800 |
| C-N | C#CCC(=O)[N]CC(C)(C)C + [CH3] (methyl radical) | 3.791 |
| C-C | C#CCC(=O)N(C)C[C](C)C + [CH3] (methyl radical) | 3.749 |
| C-C | C#CCC(=O)N([CH2])C + C[C](C)C (tert-butyl radical) | 3.491 |
| C-C | C#C[CH2] + CN([C]=O)CC(C)(C)C | 3.170 |